Bond lengths and angles of O=C/C=C/C=C/Cc1ccccc1 (calculated, gas phase, atoms numbered as in the SMILES, hydrogens last)

| bond | length (Å) |
| --- | --- |
| O1=C2 | 1.213 |
| C2-C3 | 1.461 |
| C3=C4 | 1.345 |
| C4-C5 | 1.447 |
| C5=C6 | 1.341 |
| C6-C7 | 1.502 |
| C7-C8 | 1.502 |
| C8:C9 | 1.394 |
| C9:C10 | 1.390 |
| C10:C11 | 1.391 |
| C11:C12 | 1.391 |
| C12:C13 | 1.390 |
| C13:C8 | 1.394 |

| angle | value (degrees) |
| --- | --- |
| O1-C2-C3 | 124.4 |
| C2-C3-C4 | 120.2 |
| C3-C4-C5 | 124.8 |
| C4-C5-C6 | 122.1 |
| C5-C6-C7 | 125.9 |
| C6-C7-C8 | 114.4 |
| C7-C8-C9 | 120.6 |
| C7-C8-C13 | 120.6 |
| C9-C8-C13 | 118.8 |
| C8-C9-C10 | 120.7 |
| C9-C10-C11 | 120.1 |
| C10-C11-C12 | 119.7 |
| C11-C12-C13 | 120.1 |
| C12-C13-C8 | 120.7 |